## Conformers (computed, gas phase, atoms numbered as in the SMILES, hydrogens last, ±0.4 kJ/mol)

### N#Cc1nnc(C#CF)cc1O

conformer: shape, relative energy (kJ/mol)
1: C10-C11-O12-H14 -180°, 0.0
2: C10-C11-O12-H14 0°, 12.1

### N#C[C@@](O)(CN)Cc1ccccc1

1: C2-C3-O4-H14 80°; C2-C3-C5-N6 -67°; C3-C5-N6-H17 -160°; C2-C3-C7-C8 -65°; C3-C7-C8-C9 80°; hydrogen bond O4-H···N6 2.11 Å, 0.0
2: C2-C3-O4-H14 82°; C2-C3-C5-N6 -67°; C3-C5-N6-H17 80°; C2-C3-C7-C8 -172°; C3-C7-C8-C9 -74°; hydrogen bond O4-H···N6 2.12 Å, 0.2
3: C2-C3-O4-H14 79°; C2-C3-C5-N6 -67°; C3-C5-N6-H17 80°; C2-C3-C7-C8 58°; C3-C7-C8-C9 84°; hydrogen bond O4-H···N6 2.13 Å, 2.4
4: C2-C3-O4-H14 -69°; C2-C3-C5-N6 -59°; C3-C5-N6-H17 65°; C2-C3-C7-C8 66°; C3-C7-C8-C9 91°, 3.9
5: C2-C3-O4-H14 141°; C2-C3-C5-N6 -155°; C3-C5-N6-H17 -86°; C2-C3-C7-C8 -173°; C3-C7-C8-C9 100°; hydrogen bond O4-H···N6 1.95 Å, 5.4